## Conformers of O=S(=O)(N[C@H]1CC[C@H](OC(F)(F)F)[C@@H]1/C=N/O)c1nnns1, computed (gas phase, atoms numbered as in the SMILES, hydrogens last, machine-learned potential, ±0.4 kJ/mol)

| conformer | shape | relative energy (kJ/mol) |
| --- | --- | --- |
| 1 | O1-S2-N4-C5 -45°; S2-N4-C5-C6 81°; C7-C8-O9-C10 103°; C8-O9-C10-F11 -176°; C8-C14-C15-N16 149° | 0.0 |
| 2 | O1-S2-N4-C5 -180°; S2-N4-C5-C6 80°; C7-C8-O9-C10 103°; C8-O9-C10-F11 -56°; C8-C14-C15-N16 145° | 0.1 |
| 3 | O1-S2-N4-C5 177°; S2-N4-C5-C6 91°; C7-C8-O9-C10 101°; C8-O9-C10-F11 64°; C8-C14-C15-N16 121° | 4.0 |
| 4 | O1-S2-N4-C5 -177°; S2-N4-C5-C6 157°; C7-C8-O9-C10 155°; C8-O9-C10-F11 -62°; C8-C14-C15-N16 -109° | 5.5 |
| 5 | O1-S2-N4-C5 -177°; S2-N4-C5-C6 158°; C7-C8-O9-C10 92°; C8-O9-C10-F11 -56°; C8-C14-C15-N16 -110° | 6.0 |